Computed conformers (gas phase, atoms numbered as in the SMILES, hydrogens last, from a machine-learned potential, ±0.4 kJ/mol):

**CN[C@@H]1C[C@H](N(CCO)c2nc(S)c(C#N)o2)SCC[C@@H]1N**

conformer  shape                                                                                                                     ΔE (kJ/mol)
1          C1-N2-C3-C4 -67°; C4-C5-N6-C7 135°; C5-N6-C7-C8 71°; N6-C7-C8-O9 -75°; C7-C8-O9-H35 88°                                   0.0
2          C1-N2-C3-C4 -68°; C4-C5-N6-C7 144°; C5-N6-C7-C8 66°; N6-C7-C8-O9 56°; C7-C8-O9-H35 -83°                                   7.8
3          C1-N2-C3-C4 -65°; C4-C5-N6-C7 134°; C5-N6-C7-C8 70°; N6-C7-C8-O9 -75°; C7-C8-O9-H35 90°                                   7.9
4          C1-N2-C3-C4 -72°; C4-C5-N6-C7 128°; C5-N6-C7-C8 88°; N6-C7-C8-O9 -66°; C7-C8-O9-H35 87°                                   9.1
5          C1-N2-C3-C4 -61°; C4-C5-N6-C7 -54°; C5-N6-C7-C8 117°; N6-C7-C8-O9 70°; C7-C8-O9-H35 -5°; hydrogen bond O9-H···N11 1.95 Å  16.2

**CN[C@@H]1C[C@H](N(CCO)c2nc(S)c(C#N)o2)SCC[C@H]1N**

conformer  shape                                                                                                                       ΔE (kJ/mol)
1          C1-N2-C3-C4 -72°; C4-C5-N6-C7 125°; C5-N6-C7-C8 -94°; N6-C7-C8-O9 63°; C7-C8-O9-H35 -177°; hydrogen bond N2-H···N22 2.19 Å  0.0
2          C1-N2-C3-C4 -79°; C4-C5-N6-C7 132°; C5-N6-C7-C8 78°; N6-C7-C8-O9 179°; C7-C8-O9-H35 78°; hydrogen bond N2-H···N22 2.14 Å    10.2
3          C1-N2-C3-C4 -75°; C4-C5-N6-C7 -48°; C5-N6-C7-C8 -67°; N6-C7-C8-O9 -55°; C7-C8-O9-H35 83°                                    12.8
4          C1-N2-C3-C4 -72°; C4-C5-N6-C7 135°; C5-N6-C7-C8 -98°; N6-C7-C8-O9 59°; C7-C8-O9-H35 -80°                                    17.1
5          C1-N2-C3-C4 -163°; C4-C5-N6-C7 -64°; C5-N6-C7-C8 113°; N6-C7-C8-O9 56°; C7-C8-O9-H35 25°; hydrogen bond O9-H···N11 2.08 Å   25.4

**CN[C@@H]1CC(N)(N)CO1**

conformer  shape                                                                                   ΔE (kJ/mol)
1          C1-N2-C3-C4 -178°; C4-C5-N6-H17 -52°; C4-C5-N7-H19 50°; hydrogen bond N6-H···N2 2.25 Å  0.0
2          C1-N2-C3-C4 -179°; C4-C5-N6-H17 -59°; C4-C5-N7-H19 -75°                                 0.6
3          C1-N2-C3-C4 65°; C4-C5-N6-H17 -176°; C4-C5-N7-H19 -74°                                  3.5
4          C1-N2-C3-C4 -178°; C4-C5-N6-H17 66°; C4-C5-N7-H19 -58°                                  5.8
5          C1-N2-C3-C4 66°; C4-C5-N6-H17 -171°; C4-C5-N7-H19 176°                                  7.1